Calculated bonds broken and formed (isolated molecules, 298.15 K, bond dissociation enthalpies in kJ/mol, machine-learned potential, ±2 kJ/mol)

CN(C)c1cccc(OCCl)c1 + OO (hydrogen peroxide) -> OOCCl + CN(C)c1cccc(O)c1: ΔH -21 kJ/mol
  broken: O-C in CN(C)c1cccc(OCCl)c1 419, O-O in OO (hydrogen peroxide) 210
  formed: O-O in OOCCl 184, C-O in CN(C)c1cccc(O)c1 466